Geometry (calculated, gas phase, Å, at the energy minimum):

18
C8H7NOS
C -0.133 3.515 -1.667
H -0.717 -2.285 -0.837
H 1.755 -0.713 -1.139
S -1.253 1.209 -0.706
H -1.309 -1.420 2.752
C -0.011 -1.889 1.133
C 1.174 1.387 -1.514
N -0.282 4.637 -1.919
C -0.816 -1.491 -0.099
C -0.313 -1.143 2.403
O 0.836 -2.749 1.062
H 0.420 -1.390 3.163
H -1.869 -1.380 0.163
C 0.039 2.143 -1.354
C 0.988 0.046 -1.105
H 2.093 1.790 -1.910
H -0.321 -0.068 2.219
C -0.281 -0.200 -0.647

Structure: CC(=O)Cc1ccc(C#N)s1

17
C7H7ClOS
H 0.724 1.886 -1.004
H -2.396 0.834 -0.214
H -0.647 -0.015 -2.057
H 2.546 2.278 0.874
C 2.354 0.187 1.341
Cl 3.473 -0.005 2.620
H -1.603 0.099 1.165
C 2.073 1.333 0.662
C -0.385 -0.766 -1.308
C 1.095 1.112 -0.349
O -2.154 -2.244 -0.713
S 1.453 -1.160 0.767
C -2.272 -0.103 0.329
C -1.663 -1.148 -0.567
H -0.032 -1.655 -1.828
H -3.230 -0.454 0.699
C 0.664 -0.182 -0.418

Structure: CC(=O)Cc1ccc(Cl)s1